Calculated reaction thermochemistry (gas phase, 298.15 K, machine-learned potential, ±3 kJ/mol):

{"reaction": "CN(C)CC=CCC=O + [H][H] (hydrogen) = CN(C)CC=CCCO", "type": "reverse of the loss of hydrogen from the alcohol", "heat_of_reaction_kj_per_mol": -81.4}
{"reaction": "CN(C)CC(Br)CCCO = CN(C)CC=CCCO + Br (hydrogen bromide)", "type": "reverse of the addition of hydrogen bromide to the C=C bond", "heat_of_reaction_kj_per_mol": 61.4}
{"reaction": "CC=CCCO + CN(C)C (trimethylamine) = CN(C)CC=CCCO + C (methane)", "type": "reverse of the exchange of groups with methane", "heat_of_reaction_kj_per_mol": -21.0}
{"reaction": "C=CCN(C)C + CCCO (1-propanol) = CN(C)CC=CCCO + C (methane)", "type": "reverse of the exchange of groups with methane", "heat_of_reaction_kj_per_mol": -31.8}
{"reaction": "CN(C)CCC(Cl)CCO = CN(C)CC=CCCO + Cl (hydrogen chloride)", "type": "reverse of the addition of hydrogen chloride to the C=C bond", "heat_of_reaction_kj_per_mol": 58.9}
{"reaction": "CN(C)CC(Br)C(Br)CCO = CN(C)CC=CCCO + BrBr (bromine)", "type": "reverse of the addition of bromine to the C=C bond", "heat_of_reaction_kj_per_mol": 114.3}
{"reaction": "CN(C)CCCCCO = CN(C)CC=CCCO + [H][H] (hydrogen)", "type": "reverse of the hydrogenation of the C=C bond", "heat_of_reaction_kj_per_mol": 109.0}
{"reaction": "CN(C)CC1CC=CCC1CCO = CN(C)CC=CCCO + C=CC=C (1,3-butadiene)", "type": "reverse of the Diels-Alder reaction with 1,3-butadiene", "heat_of_reaction_kj_per_mol": 146.1}
{"reaction": "CN(C)CC(Br)C(Br)CS = CN(C)CC=CCS + BrBr (bromine)", "type": "reverse of the addition of bromine to the C=C bond", "heat_of_reaction_kj_per_mol": 117.1}
{"reaction": "CN(C)CCC(Br)CS = CN(C)CC=CCS + Br (hydrogen bromide)", "type": "reverse of the addition of hydrogen bromide to the C=C bond", "heat_of_reaction_kj_per_mol": 71.6}
{"reaction": "CN(C)CC1CC=CCC1CS = CN(C)CC=CCS + C=CC=C (1,3-butadiene)", "type": "reverse of the Diels-Alder reaction with 1,3-butadiene", "heat_of_reaction_kj_per_mol": 163.8}
{"reaction": "CN(C)CCC(O)CS = CN(C)CC=CCS + O (water)", "type": "reverse of the addition of water to the C=C bond", "heat_of_reaction_kj_per_mol": 53.1}
{"reaction": "CN(C)CCCCS = CN(C)CC=CCS + [H][H] (hydrogen)", "type": "reverse of the hydrogenation of the C=C bond", "heat_of_reaction_kj_per_mol": 114.5}
{"reaction": "CN(CCl)CC=CCS + Cl (hydrogen chloride) = CN(C)CC=CCS + ClCl (chlorine)", "type": "reverse of the chlorination of a saturated carbon", "heat_of_reaction_kj_per_mol": 144.9}
{"reaction": "CN(C)CCC(Cl)CS = CN(C)CC=CCS + Cl (hydrogen chloride)", "type": "reverse of the addition of hydrogen chloride to the C=C bond", "heat_of_reaction_kj_per_mol": 65.3}
{"reaction": "CN(C)CC(O)CCS = CN(C)CC=CCS + O (water)", "type": "reverse of the addition of water to the C=C bond", "heat_of_reaction_kj_per_mol": 51.6}
{"reaction": "COC(=O)CC(Br)CCF = COC(=O)CC=CCF + Br (hydrogen bromide)", "type": "reverse of the addition of hydrogen bromide to the C=C bond", "heat_of_reaction_kj_per_mol": 77.5}
{"reaction": "COC(=O)CCC(Br)CF = COC(=O)CC=CCF + Br (hydrogen bromide)", "type": "reverse of the addition of hydrogen bromide to the C=C bond", "heat_of_reaction_kj_per_mol": 79.9}
{"reaction": "COC(=O)C(Cl)C=CCF + Cl (hydrogen chloride) = COC(=O)CC=CCF + ClCl (chlorine)", "type": "reverse of the chlorination of a saturated carbon", "heat_of_reaction_kj_per_mol": 105.3}
{"reaction": "COC(=O)CCC(Cl)CF = COC(=O)CC=CCF + Cl (hydrogen chloride)", "type": "reverse of the addition of hydrogen chloride to the C=C bond", "heat_of_reaction_kj_per_mol": 70.4}
{"reaction": "O=C(CC=CCF)OCCl + Cl (hydrogen chloride) = COC(=O)CC=CCF + ClCl (chlorine)", "type": "reverse of the chlorination of a saturated carbon", "heat_of_reaction_kj_per_mol": 115.6}
{"reaction": "C=CCF + CCC(=O)OC = COC(=O)CC=CCF + C (methane)", "type": "reverse of the exchange of groups with methane", "heat_of_reaction_kj_per_mol": -16.3}
{"reaction": "COC(=O)CCCCF = COC(=O)CC=CCF + [H][H] (hydrogen)", "type": "reverse of the hydrogenation of the C=C bond", "heat_of_reaction_kj_per_mol": 129.0}
{"reaction": "COC(=O)CCC(O)CF = COC(=O)CC=CCF + O (water)", "type": "reverse of the addition of water to the C=C bond", "heat_of_reaction_kj_per_mol": 56.9}
{"reaction": "COC(=O)CC(O)CCS = COC(=O)CC=CCS + O (water)", "type": "reverse of the addition of water to the C=C bond", "heat_of_reaction_kj_per_mol": 56.2}
{"reaction": "COC(=O)CC(Cl)CCS = COC(=O)CC=CCS + Cl (hydrogen chloride)", "type": "reverse of the addition of hydrogen chloride to the C=C bond", "heat_of_reaction_kj_per_mol": 63.9}
{"reaction": "CO (methanol) + O=C(O)CC=CCS = COC(=O)CC=CCS + O (water)", "type": "reverse of the hydrolysis of the C(=O)-O bond", "heat_of_reaction_kj_per_mol": -20.6}
{"reaction": "COC(=O)CC(Br)C(Br)CS = COC(=O)CC=CCS + BrBr (bromine)", "type": "reverse of the addition of bromine to the C=C bond", "heat_of_reaction_kj_per_mol": 120.0}
{"reaction": "COC(=O)CCCCS = COC(=O)CC=CCS + [H][H] (hydrogen)", "type": "reverse of the hydrogenation of the C=C bond", "heat_of_reaction_kj_per_mol": 119.7}
{"reaction": "COC(=O)CC(Br)CCS = COC(=O)CC=CCS + Br (hydrogen bromide)", "type": "reverse of the addition of hydrogen bromide to the C=C bond", "heat_of_reaction_kj_per_mol": 72.2}
{"reaction": "COC(=O)CCC(Cl)CS = COC(=O)CC=CCS + Cl (hydrogen chloride)", "type": "reverse of the addition of hydrogen chloride to the C=C bond", "heat_of_reaction_kj_per_mol": 67.0}
{"reaction": "COC(=O)CCC(O)CS = COC(=O)CC=CCS + O (water)", "type": "reverse of the addition of water to the C=C bond", "heat_of_reaction_kj_per_mol": 53.5}